# Calculated electron affinities of radicals (isolated molecules, 298.15 K, from a machine-learned potential, ±2 kJ/mol)

| radical | anion | electron affinity (kJ/mol) |
| --- | --- | --- |
| [CH2]S(=O)C1=NCCO1 | [CH2-]S(=O)C1=NCCO1 | 196.1 |
| [CH2]S(=O)(=O)C1=NCCO1 | [CH2-]S(=O)(=O)C1=NCCO1 | 247.5 |